## Calculated reaction enthalpies from bond strengths (gas phase, 298.15 K, bond dissociation enthalpies in kJ/mol, machine-learned potential, ±3 kJ/mol)

FC(F)(F)OC1CCCC(SCC2CSc3nsnc32)C1 + CCl -> C + FC(F)(F)OC1CC(SCC2CSc3nsnc32)CCC1Cl
Broken: H-C in FC(F)(F)OC1CCCC(SCC2CSc3nsnc32)C1 417.3, C-Cl in CCl 349.7
Formed: H-C in C 438.0, C-Cl in FC(F)(F)OC1CC(SCC2CSc3nsnc32)CCC1Cl 350.9
ΔH = 767.0 - 788.9 = -21.9 kJ/mol

FC(F)(F)OC1CCCCSCS1 + ClCl -> FC(F)(F)OC1SCSCCCC1Cl + Cl
Broken: C-H in FC(F)(F)OC1CCCCSCS1 399.6, Cl-Cl in ClCl 242.0
Formed: C-Cl in FC(F)(F)OC1SCSCCCC1Cl 332.7, H-Cl in Cl 431.1
ΔH = 641.6 - 763.8 = -122.2 kJ/mol